Geometry and vibrations of ClCOc1cccc(Br)c1, C7H6BrClO (computed, gas phase, Å, at the energy minimum)

Harmonic vibrations (cm^-1): 47, 71, 151, 185, 212, 312, 327, 345, 447, 496, 566, 577, 673, 692, 719, 792, 852, 866, 903, 990, 1012, 1024, 1086, 1111, 1126, 1178, 1247, 1285, 1312, 1343, 1374, 1459, 1509, 1517, 1626, 1644, 3089, 3188, 3196, 3216, 3223, 3229
Zero-point energy: 300.4 kJ/mol
Entropy at 298.15 K (vibrations below 60 cm^-1 counted as 60): 410.4 J/(mol K)
Rotational constants (GHz): 1.156, 0.458, 0.340

16
ClCOc1cccc(Br)c1 C7H6BrClO
C -1.225 -0.232 -1.007
C 0.722 -2.254 1.247
Br 1.549 3.081 0.707
C 0.414 1.743 0.009
H 0.451 -3.262 1.533
H -1.856 -1.020 -1.389
H 0.670 -1.569 2.090
Cl 2.443 -2.318 0.742
H -0.715 3.125 -1.177
H 1.437 0.195 1.079
C -0.583 2.095 -0.883
H -2.187 1.340 -2.087
C 0.624 0.427 0.411
C -0.215 -0.555 -0.105
O -0.126 -1.885 0.220
C -1.402 1.088 -1.389